# Enthalpies of isomers of C14H13F3O (calculated, gas phase, 298.15 K, ±1.2 kJ/mol)

isomer: ΔH relative to the lowest isomer listed (kJ/mol)
- OC/C=C/C=C\C=C/c1ccc(C(F)(F)F)cc1: 17
- OC/C=C/C=C/C=C\c1ccc(C(F)(F)F)cc1: 10
- OC/C=C/C=C\C=C\c1ccc(C(F)(F)F)cc1: 6
- OC/C=C/C=C/C=C/c1ccc(C(F)(F)F)cc1: 0